## Computed conformers (isolated molecules, atoms numbered as in the SMILES, hydrogens last, ±0.1 kcal/mol)

### ClC[C@@H](c1ccccc1)[C@@H]1CO1

| conformer | shape | energy above the lowest (kcal/mol) |
| --- | --- | --- |
| 1 | Cl1-C2-C3-C4 63°; C2-C3-C4-C5 57°; C2-C3-C10-C11 140° | 0.00 |
| 2 | Cl1-C2-C3-C4 157°; C2-C3-C4-C5 69°; C2-C3-C10-C11 22° | 0.25 |
| 3 | Cl1-C2-C3-C4 67°; C2-C3-C4-C5 73°; C2-C3-C10-C11 38° | 1.15 |
| 4 | Cl1-C2-C3-C4 178°; C2-C3-C4-C5 -110°; C2-C3-C10-C11 164° | 1.61 |

### ClC[C@@H](c1ccccc1)[C@H]1CO1

| conformer | shape | energy above the lowest (kcal/mol) |
| --- | --- | --- |
| 1 | Cl1-C2-C3-C4 171°; C2-C3-C4-C5 -126°; C2-C3-C10-C11 -141° | 0.00 |
| 2 | Cl1-C2-C3-C4 62°; C2-C3-C4-C5 53°; C2-C3-C10-C11 -142° | 0.67 |
| 3 | Cl1-C2-C3-C4 174°; C2-C3-C4-C5 -116°; C2-C3-C10-C11 97° | 1.03 |
| 4 | Cl1-C2-C3-C4 69°; C2-C3-C4-C5 -111°; C2-C3-C10-C11 -24° | 1.39 |
| 5 | Cl1-C2-C3-C4 -52°; C2-C3-C4-C5 90°; C2-C3-C10-C11 -22° | 1.82 |

### Clc1ccc([C@@H](Cl)c2ccccc2)cc1

| conformer | shape | energy above the lowest (kcal/mol) |
| --- | --- | --- |
| 1 | C4-C5-C6-Cl7 100°; C5-C6-C8-C9 -96° | 0.00 |
| 2 | C4-C5-C6-Cl7 157°; C5-C6-C8-C9 135° | 0.02 |
| 3 | C4-C5-C6-Cl7 174°; C5-C6-C8-C9 -50° | 0.08 |